Calculated proton affinities (gas phase, 298.15 K, machine-learned potential, ±2 kJ/mol):

**Oc1c[nH]c2cc(S)ccc12**

ion formed,atom,proton affinity (kJ/mol)
Oc1c[nH]c2cc([SH2+])ccc12,S,825.2
[OH2+]c1c[nH]c2cc(S)ccc12,O,762.0

**CC(=O)CCC(=O)C(C)=O**

ion formed,atom,proton affinity (kJ/mol)
CC(=O)C(=O)CCC(C)=[OH+],O,861.4
CC(=O)CCC(=O)C(C)=[OH+],O,849.1

**CP[N+](=O)[O-]**

ion formed,atom,proton affinity (kJ/mol)
C[PH2+][N+](=O)[O-],P,758.2

**N#Cc1cccc(C(=O)CC=O)c1**

ion formed,atom,proton affinity (kJ/mol)
N#Cc1cccc(C(=[OH+])CC=O)c1,O,845.6
[NH+]#Cc1cccc(C(=O)CC=O)c1,N,806.7

**C=Cc1ncccc1[N+](=O)[O-]**

ion formed,atom,proton affinity (kJ/mol)
C=Cc1[nH+]cccc1[N+](=O)[O-],N,891.6